Deprotonation enthalpies of CC1(C(=O)O)CCSC1, computed (gas phase, 298.15 K, machine-learned potential, ±0.02 eV)

ion formed,atom,deprotonation enthalpy (eV)
CC1(C(=O)[O-])CCSC1,O,14.674